Computed hydrolysis of the C(=O)-O bond with O by substituent (isolated molecules, 298.15 K, ±3 kJ/mol):

substituent: molecule, product, reaction enthalpy (kJ/mol)
- aminomethyl: C=CC(F)OC(=O)CCN, C=CC(O)F + NCCC(=O)O, -3.2
- fluoro: C=CC(F)OC(=O)CF, C=CC(O)F + O=C(O)CF, -1.7
- H: C=CC(F)OC(C)=O, C=CC(O)F + CC(=O)O, -1.3
- propynyl: C=CC(F)OC(=O)CC#CC, C=CC(O)F + CC#CCC(=O)O, -0.9
- 4-pyridyl: C=CC(F)OC(=O)Cc1ccncc1, C=CC(O)F + O=C(O)Cc1ccncc1, 0.1